Bond dissociation enthalpies, calculated (isolated molecules, 298.15 K, from a machine-learned potential, ±2 kJ/mol):

CSc1nc(O)cc(N(C)C)n1

bond: radicals formed; bond dissociation enthalpy (kJ/mol)
- C-O: CSc1n[c]cc(N(C)C)n1 + [OH] (hydroxyl radical); 487
- C-H: CSc1nc(O)[c]c(N(C)C)n1 + [H] (hydrogen atom); 483
- C-N: CSc1n[c]cc(O)n1 + C[N]C; 420
- O-H: CSc1nc([O])cc(N(C)C)n1 + [H] (hydrogen atom); 416
- C-H: [CH2]Sc1nc(O)cc(N(C)C)n1 + [H] (hydrogen atom); 397
- C-H: [CH2]N(C)c1cc(O)nc(SC)n1 + [H] (hydrogen atom); 383
- C-S: C[S] + CN(C)c1cc(O)n[c]n1; 360
- C-N: C[N]c1cc(O)nc(SC)n1 + [CH3] (methyl radical); 330
- C-S: [CH3] (methyl radical) + CN(C)c1cc(O)nc([S])n1; 321

C=C(C)C=NCc1ccc(F)cc1

- C-F: C=C(C)C=NCc1cc[c]cc1 + [F] (fluorine atom); 530
- C-H: C=C(C)C=NCc1c[c]c(F)cc1 + [H] (hydrogen atom); 480
- C-H: [CH]=C(C)C=NCc1ccc(F)cc1 + [H] (hydrogen atom); 473
- C-H: C=C(C)C=NCc1[c]cc(F)cc1 + [H] (hydrogen atom); 472
- C-C: C=[C]C + [CH]=NCc1ccc(F)cc1; 432
- C-H: C=C(C)[C]=NCc1ccc(F)cc1 + [H] (hydrogen atom); 414
- C-C: C=[C]C=NCc1ccc(F)cc1 + [CH3] (methyl radical); 409
- C-H: [CH2]C(=C)C=NCc1ccc(F)cc1 + [H] (hydrogen atom); 379
- C-C: [CH2]N=CC(=C)C + Fc1cc[c]cc1; 363
- C-H: C=C(C)C=N[CH]c1ccc(F)cc1 + [H] (hydrogen atom); 308
- C-N: C=C(C)C=[N] + [CH2]c1ccc(F)cc1; 268

CC(=O)Nc1cccnc1C(C)C

- C-H: CC(=O)Nc1c[c]cnc1C(C)C + [H] (hydrogen atom); 474
- C-H: CC(=O)Nc1[c]ccnc1C(C)C + [H] (hydrogen atom); 470
- C-N: CC([NH])=O + CC(C)c1[c]cccn1; 453
- C-H: CC(=O)Nc1cc[c]nc1C(C)C + [H] (hydrogen atom); 451
- C-H: [CH2]C(C)c1ncccc1NC(C)=O + [H] (hydrogen atom); 422
- C-H: [CH2]C(=O)Nc1cccnc1C(C)C + [H] (hydrogen atom); 410
- N-H: CC(=O)[N]c1cccnc1C(C)C + [H] (hydrogen atom); 399
- C-C: CC(=O)Nc1[c]nccc1 + C[CH]C (isopropyl radical); 398
- C-H: C[C](C)c1ncccc1NC(C)=O + [H] (hydrogen atom); 375
- C-C: [CH3] (methyl radical) + CC(C)c1ncccc1N[C]=O; 369
- C-N: C[C]=O (acetyl radical) + CC(C)c1ncccc1[NH]; 343
- C-C: C[CH]c1ncccc1NC(C)=O + [CH3] (methyl radical); 320

C#CCN(C)C(=O)CCc1ccccc1

- C-H: [C]#CCN(C)C(=O)CCc1ccccc1 + [H] (hydrogen atom); 554
- C-C: [C]#C + [CH2]N(C)C(=O)CCc1ccccc1; 485
- C-H: C#CCN(C)C(=O)CCc1cc[c]cc1 + [H] (hydrogen atom); 472
- C-H: C#CCN(C)C(=O)CCc1[c]cccc1 + [H] (hydrogen atom); 472
- C-H: C#CCN(C)C(=O)CCc1c[c]ccc1 + [H] (hydrogen atom); 471
- C-C: C#CCN(C)C(=O)C[CH2] + [c]1ccccc1 (phenyl radical); 435
- C-H: C#CCN(C)C(=O)[CH]Cc1ccccc1 + [H] (hydrogen atom); 398
- C-H: C#CCN([CH2])C(=O)CCc1ccccc1 + [H] (hydrogen atom); 392
- C-N: C#CC[N]C + O=[C]CCc1ccccc1; 385
- C-N: C#CC[N]C(=O)CCc1ccccc1 + [CH3] (methyl radical); 374
- C-H: C#CCN(C)C(=O)C[CH]c1ccccc1 + [H] (hydrogen atom); 373
- C-C: C#CCN(C)[C]=O + [CH2]Cc1ccccc1; 365
- C-H: C#C[CH]N(C)C(=O)CCc1ccccc1 + [H] (hydrogen atom); 346
- C-N: C#C[CH2] + C[N]C(=O)CCc1ccccc1; 319
- C-C: C#CCN(C)C([CH2])=O + [CH2]c1ccccc1 (benzyl radical); 316

C(=CCC1CO1)Cc1ccccc1

- C-H: [c]1ccc(CC=CCC2CO2)cc1 + [H] (hydrogen atom); 472
- C-H: [c]1ccccc1CC=CCC1CO1 + [H] (hydrogen atom); 472
- C-H: [c]1cccc(CC=CCC2CO2)c1 + [H] (hydrogen atom); 471
- C-H: [C](=CCC1CO1)Cc1ccccc1 + [H] (hydrogen atom); 455
- C-H: [C](=CCc1ccccc1)CC1CO1 + [H] (hydrogen atom); 455
- C-H: [CH]1OC1CC=CCc1ccccc1 + [H] (hydrogen atom); 435
- C-H: C(=CCc1ccccc1)C[C]1CO1 + [H] (hydrogen atom); 428
- C-C: [CH]=CCc1ccccc1 + [CH2]C1CO1; 416
- C-C: [CH]=CCC1CO1 + [CH2]c1ccccc1 (benzyl radical); 373
- C-C: [CH2]C=CCC1CO1 + [c]1ccccc1 (phenyl radical); 370
- C-H: [CH](C=CCc1ccccc1)C1CO1 + [H] (hydrogen atom); 354
- C-C: [CH2]C=CCc1ccccc1 + [CH]1CO1; 343
- C-H: [CH](C=CCC1CO1)c1ccccc1 + [H] (hydrogen atom); 332

C=Cc1ccc(OC(C)=O)cc1

- C-C: [CH]=C (vinyl radical) + CC(=O)Oc1cc[c]cc1; 487
- C-H: C=Cc1c[c]c(OC(C)=O)cc1 + [H] (hydrogen atom); 475
- C-H: C=Cc1[c]cc(OC(C)=O)cc1 + [H] (hydrogen atom); 470
- C-H: [CH]=Cc1ccc(OC(C)=O)cc1 + [H] (hydrogen atom); 464
- C-H: C=[C]c1ccc(OC(C)=O)cc1 + [H] (hydrogen atom); 433
- C-O: C=Cc1cc[c]cc1 + CC([O])=O; 419
- C-H: [CH2]C(=O)Oc1ccc(C=C)cc1 + [H] (hydrogen atom); 412
- C-C: C=Cc1ccc(O[C]=O)cc1 + [CH3] (methyl radical); 389
- C-O: C=Cc1ccc([O])cc1 + C[C]=O (acetyl radical); 304

C=Cc1ccc(C)s1

- C-C: [CH]=C (vinyl radical) + Cc1cc[c]s1; 511
- C-H: C=Cc1[c]cc(C)s1 + [H] (hydrogen atom); 483
- C-H: C=Cc1c[c]c(C)s1 + [H] (hydrogen atom); 483
- C-H: [CH]=Cc1ccc(C)s1 + [H] (hydrogen atom); 467
- C-C: C=Cc1cc[c]s1 + [CH3] (methyl radical); 453
- C-H: C=[C]c1ccc(C)s1 + [H] (hydrogen atom); 426
- C-H: [CH2]c1ccc(C=C)s1 + [H] (hydrogen atom); 354

CC(=O)Nc1cccc(C(=O)Oc2cccc(Br)c2)c1

- C-H: CC(=O)Nc1cccc(C(=O)Oc2cc[c]c(Br)c2)c1 + [H] (hydrogen atom); 480
- C-H: CC(=O)Nc1cccc(C(=O)Oc2[c]c(Br)ccc2)c1 + [H] (hydrogen atom); 479
- C-H: CC(=O)Nc1cc[c]c(C(=O)Oc2cccc(Br)c2)c1 + [H] (hydrogen atom); 479
- C-H: CC(=O)Nc1[c]c(C(=O)Oc2cccc(Br)c2)ccc1 + [H] (hydrogen atom); 478
- C-H: CC(=O)Nc1cccc(C(=O)Oc2[c]ccc(Br)c2)c1 + [H] (hydrogen atom); 478
- C-H: CC(=O)Nc1[c]ccc(C(=O)Oc2cccc(Br)c2)c1 + [H] (hydrogen atom); 474
- C-H: CC(=O)Nc1cccc(C(=O)Oc2c[c]cc(Br)c2)c1 + [H] (hydrogen atom); 473
- C-H: CC(=O)Nc1c[c]cc(C(=O)Oc2cccc(Br)c2)c1 + [H] (hydrogen atom); 473
- C-N: CC([NH])=O + O=C(Oc1cccc(Br)c1)c1c[c]ccc1; 462
- C-C: CC(=O)Nc1c[c]ccc1 + O=[C]Oc1cccc(Br)c1; 449
- C-O: CC(=O)Nc1cccc(C([O])=O)c1 + Brc1c[c]ccc1; 419
- C-H: [CH2]C(=O)Nc1cccc(C(=O)Oc2cccc(Br)c2)c1 + [H] (hydrogen atom); 410
- N-H: CC(=O)[N]c1cccc(C(=O)Oc2cccc(Br)c2)c1 + [H] (hydrogen atom); 409
- C-C: [CH3] (methyl radical) + O=[C]Nc1cccc(C(=O)Oc2cccc(Br)c2)c1; 370
- C-N: C[C]=O (acetyl radical) + [NH]c1cccc(C(=O)Oc2cccc(Br)c2)c1; 352
- C-Br: CC(=O)Nc1cccc(C(=O)Oc2c[c]ccc2)c1 + [Br] (bromine atom); 343
- C-O: CC(=O)Nc1cccc([C]=O)c1 + [O]c1cccc(Br)c1; 324